## Calculated geometry (gas phase, Å, at the energy minimum)

47
C19H25NOSi
C 3.143 0.878 0.417
H 1.174 4.149 -0.823
C -1.373 -2.310 3.358
C 2.466 -0.117 -1.665
H -2.746 -1.486 0.536
C -1.965 -1.900 -0.093
C -1.985 -0.350 -1.875
C -1.336 1.942 -1.677
C 3.188 -0.187 -0.477
H -2.403 -2.053 3.102
H -2.697 -0.897 -3.822
H -1.210 0.523 -0.065
H -1.608 3.062 -3.491
H 0.439 0.845 1.697
H -0.732 2.875 0.146
C 2.374 2.001 0.125
C -0.562 -2.011 0.446
C 1.644 2.081 -1.061
C 1.704 1.009 -1.954
H 2.309 -1.667 1.918
H -1.236 3.999 -1.111
C -1.421 -3.247 0.190
H 0.094 0.619 3.412
C -0.220 0.339 2.405
H -1.196 -1.970 4.379
H -1.287 -3.397 3.353
H 2.500 -0.937 -2.369
N -2.188 1.106 -3.766
H 2.345 2.828 0.824
H 0.806 3.502 -2.416
H 3.708 0.836 1.338
H 1.650 -3.205 2.481
H 1.146 1.057 -2.881
H 1.861 -1.867 3.613
H 3.786 -1.060 -0.255
C -0.690 3.073 -0.927
C -1.494 0.686 -1.094
C -1.707 2.097 -3.008
H -1.810 -3.790 1.039
H -1.183 -3.845 -0.676
C -2.315 -0.092 -3.207
C 0.778 3.278 -1.348
H -1.235 0.716 2.261
C 1.580 -2.122 2.590
H 0.197 -1.837 -0.310
Si -0.140 -1.518 2.195
O -2.154 -1.634 -1.457
SMILES: C[Si](C)(C)[C@H]1C[C@@H]1Oc1cncc(CCc2ccccc2)c1

39
C12H23NO2Si
C -2.659 -1.850 -1.160
H 1.600 -1.213 -1.886
O -1.945 -3.942 -1.286
C -0.269 -1.268 -0.774
H 3.232 1.965 3.337
C -0.548 -0.510 0.525
C 2.982 1.104 2.716
H 0.289 1.471 -1.352
H 1.444 2.799 0.401
H -2.320 -4.794 -1.055
H 1.612 1.126 -2.450
H -1.017 0.456 0.323
H 1.138 -1.282 1.590
H 0.263 0.032 4.231
H -0.234 2.745 0.955
H 3.624 1.120 1.835
C -1.642 -0.036 -2.539
Si 1.190 1.126 2.204
O 1.728 -0.232 -0.092
H -2.040 0.709 -1.842
H 0.035 -0.251 -3.865
C 0.680 0.726 -2.049
H -1.099 -2.102 -2.548
C -1.401 -1.356 -1.809
C 0.075 0.964 3.696
H 0.010 -2.288 -0.501
N -2.966 -3.058 -0.889
H 0.984 3.572 1.920
H -2.401 -0.187 -3.308
C 0.870 -0.350 1.073
C -0.347 0.483 -3.148
C 0.807 2.705 1.281
H -0.529 1.403 -3.704
H 0.237 1.785 4.396
C 0.985 -0.549 -1.273
H -1.189 -1.066 1.208
H -3.417 -1.136 -0.856
H -0.978 0.977 3.409
H 3.216 0.202 3.284
SMILES: C[Si](C)(C)[C@H]1C[C@H]2[C@@H](/C=N\O)CCC[C@H]2O1

39
C12H23NO2Si
H -4.001 0.087 -1.986
C -0.506 -2.856 -1.404
H -0.228 0.047 -2.136
H -1.879 -2.468 0.121
C 0.330 1.693 2.691
H 0.057 -2.522 -2.276
H -1.344 -0.268 0.650
H -3.344 -2.256 -1.697
H 0.525 -5.632 -1.382
C -0.743 -0.660 -0.176
C -2.563 -1.496 -1.696
H 3.042 -0.153 2.552
H -3.501 -0.135 -0.326
H -2.278 1.809 -0.834
H 0.794 -1.000 1.336
C 0.714 -0.731 0.282
H 4.094 0.852 1.555
O 0.153 1.416 -0.650
H -0.554 2.131 2.226
O 0.529 -4.763 -1.788
C 3.257 0.875 2.255
C -3.137 -0.122 -1.356
H 3.586 1.415 3.145
C 1.245 0.698 -0.024
H 3.009 3.464 0.284
C -0.697 0.439 -1.220
H 2.410 4.063 1.831
C -2.081 0.987 -1.523
Si 1.762 1.696 1.492
H 1.306 3.886 0.462
H 0.568 2.278 3.581
C 2.161 3.440 0.970
C -1.442 -1.921 -0.714
N -0.383 -4.052 -0.988
H 2.065 0.623 -0.749
H 0.076 0.684 3.018
H 1.272 -1.477 -0.283
H -2.159 -1.467 -2.712
H -2.112 1.395 -2.534
SMILES: C[Si](C)(C)[C@H]1C[C@H]2[C@@H](CCC[C@H]2/C=N/O)O1

39
C12H23NO2Si
H 1.431 -1.347 -0.599
H 0.443 4.043 -0.937
C 0.021 0.100 -1.459
H -1.059 3.338 -3.563
C 0.132 -0.440 0.875
C -1.208 -0.798 0.260
H -2.110 -2.597 2.108
H 1.406 -0.995 2.517
C 0.309 3.007 -0.621
H -0.067 -3.478 1.542
N 1.876 -3.291 1.297
C 1.921 1.923 -2.997
H -1.108 1.668 -4.129
C -1.117 2.298 -3.238
H -3.294 -0.888 0.794
H 0.032 -0.621 -2.285
H 2.113 2.925 -3.383
H -2.378 0.404 1.570
H -0.663 -0.298 3.500
O -1.302 0.068 -0.854
C -2.042 -1.557 2.439
H 2.752 1.655 -2.342
C 0.751 -2.771 1.607
Si 0.286 1.857 -2.093
H 0.018 0.570 1.285
H -0.632 2.941 -0.074
O 2.921 -2.353 1.384
C 1.020 -0.366 -0.362
H 1.120 2.764 0.069
H -2.807 -1.432 3.205
H -0.483 -2.002 3.870
C -0.665 -1.297 3.057
C -2.335 -0.640 1.248
H 3.685 -2.888 1.162
H 1.859 0.317 -0.226
C 0.494 -1.360 2.044
H -1.178 -1.842 -0.094
H 1.929 1.235 -3.844
H -2.072 2.149 -2.734
SMILES: C[Si](C)(C)[C@H]1C[C@H]2[C@@H](CCC[C@H]2/C=N\O)O1

51
C17H30S3Si
C -0.963 1.145 2.386
C 2.270 0.275 -1.041
C 0.803 -0.448 -3.134
C 1.876 -3.262 -2.587
H 2.322 -3.260 -3.583
H -1.273 -3.825 -3.411
H -1.810 -2.178 -3.734
H -0.912 0.593 -2.141
H -0.765 1.005 -3.851
H 1.016 -0.568 -4.202
C -1.945 1.155 1.209
H 2.349 -0.767 -0.725
H 0.339 -1.888 -0.034
C -0.936 -2.831 -3.709
H -1.723 0.370 0.489
Si 0.359 -2.168 -2.531
H 2.639 -2.931 -1.881
H -1.249 -1.554 -0.731
H -0.544 -2.901 -4.725
C 1.612 1.373 1.146
H 0.289 0.423 -0.230
S -0.442 -0.552 2.785
H 1.862 0.465 1.696
C -0.367 -2.195 -0.805
H 1.711 2.988 -1.035
S 0.430 2.311 2.139
C -0.882 1.162 4.842
H 2.829 0.490 -3.134
H -1.902 2.119 0.709
H 1.191 2.412 -3.346
C 0.967 1.673 -2.580
H 0.544 -0.483 4.993
H -0.692 -3.210 -0.566
H -3.050 -0.058 4.009
H -1.447 1.242 5.772
H -0.004 1.799 4.923
S -3.622 0.898 1.877
C 0.913 2.251 -1.174
H -3.814 1.531 4.184
C 1.187 1.045 -0.272
H -0.033 2.745 -0.950
H 2.498 2.014 1.132
C -3.091 0.954 3.611
H 3.238 0.746 -0.842
H 1.620 -4.294 -2.340
C 1.929 0.443 -2.525
C -0.447 -0.288 4.593
C -1.713 1.609 3.646
H -1.143 -1.003 5.027
H -1.824 2.696 3.614
C -0.202 0.731 -2.961
SMILES: C[Si](C)(C)[C@H]1C[C@H]2C[C@H](CS[C@]34CSC[C@H]3CCS4)C[C@H]21

41
C13H22N2S3Si
N -0.949 -0.876 -0.044
Si 0.832 -2.197 1.721
N 0.055 4.702 0.995
H 1.737 -1.791 -0.964
H 2.763 -1.042 2.759
H 2.866 -2.783 3.011
C -0.854 -1.121 -1.476
C -2.276 1.112 -2.133
H 1.294 -3.975 0.038
H 0.731 -4.664 1.557
H 1.142 1.636 -2.192
C 0.407 -0.353 -1.865
H -0.708 -2.180 -1.730
H 0.751 -0.669 -2.850
H -1.374 -2.163 2.871
C 0.228 4.377 -0.323
H -1.566 4.707 2.332
H -0.216 -1.118 3.688
H -0.840 1.432 -3.690
C -0.884 3.945 -0.995
H 3.295 -2.093 1.447
C -1.191 4.523 1.337
H -2.407 1.323 -1.072
S -0.995 3.514 -2.682
H 0.541 0.147 1.032
H 0.095 1.483 -0.791
H -1.537 -1.564 0.406
C 2.602 -2.012 2.286
C 0.433 -0.810 0.508
H 1.202 4.473 -0.777
C 1.347 -0.795 -0.740
S -2.227 3.964 0.089
C -0.331 -2.076 3.178
H -0.135 -2.867 3.904
H -3.117 1.529 -2.685
C 0.588 -3.838 0.858
H 2.198 -0.125 -0.612
H -0.421 -3.929 0.448
C 0.226 1.167 -1.829
C -0.959 1.682 -2.632
S -2.347 -0.675 -2.383
SMILES: C[Si](C)(C)[C@H]1C[C@@H]2C[C@H](Sc3cncs3)CS[C@@H]2N1